Computed reaction enthalpies from bond strengths (gas phase, 298.15 K, bond dissociation enthalpies in kJ/mol, machine-learned potential, ±2 kJ/mol):

COc1cc(C)ccn1 + water (O) → methyl hydroperoxide (COO) + Cc1ccncc1: ΔH 301.0 kJ/mol
  broken: O-C in COc1cc(C)ccn1 437.6, O-H in water (O) 496.4
  formed: O-O in methyl hydroperoxide (COO) 184.3, C-H in Cc1ccncc1 448.7

C=CCC(C#N)C[Si](C)(C)C + bromine (BrBr) → C[Si](C)(C)CC(Br)C#N + C=CCBr: ΔH -8.9 kJ/mol
  broken: C-C in C=CCC(C#N)C[Si](C)(C)C 266.6, Br-Br in bromine (BrBr) 192.5
  formed: C-Br in C[Si](C)(C)CC(Br)C#N 233.1, C-Br in C=CCBr 234.9

COC(=N)CC(F)F + methane (C) → dimethyl ether (COC) + N=CCC(F)F: ΔH 98.3 kJ/mol
  broken: O-C in COC(=N)CC(F)F 413.5, C-H in methane (C) 438.0
  formed: O-C in dimethyl ether (COC) 349.5, C-H in N=CCC(F)F 403.7